Reaction enthalpies from bond strengths, computed (gas phase, 298.15 K, bond dissociation enthalpies in kJ/mol, ±2 kJ/mol)

N#CC1CC(C(N)=O)CO1 + [H][H] → N#CC1CC(C=O)CO1 + N; broken C-N in N#CC1CC(C(N)=O)CO1 417.3, H-H in [H][H] 435.4; formed C-H in N#CC1CC(C=O)CO1 377.0, N-H in N 448.6; ΔH 852.7 - 825.6 = 27.1 kJ/mol

N#CC1CC(O)CO1 + C → CC#N + OC1CCOC1; broken C-C in N#CC1CC(O)CO1 466.7, C-H in C 438.0; formed C-C in CC#N 511.7, C-H in OC1CCOC1 390.7; ΔH 904.7 - 902.4 = 2.3 kJ/mol

N#CC1COC(C(F)(F)F)C1 + OO → N#CC1COC(O)C1 + OC(F)(F)F; broken C-C in N#CC1COC(C(F)(F)F)C1 392.5, O-O in OO 209.5; formed C-O in N#CC1COC(O)C1 414.7, C-O in OC(F)(F)F 479.6; ΔH 602.0 - 894.3 = -292.3 kJ/mol